Conformers, calculated (gas phase, atoms numbered as in the SMILES, hydrogens last, ±0.4 kJ/mol)

C#CCOC(=O)OC:

| conformer | shape | ΔE (kJ/mol) |
| --- | --- | --- |
| 1 | C2-C3-O4-C5 81°; C3-O4-C5-O6 4°; O4-C5-O7-C8 -179° | 0.00 |
| 2 | C2-C3-O4-C5 180°; C3-O4-C5-O6 0°; O4-C5-O7-C8 180° | 0.50 |
| 3 | C2-C3-O4-C5 -180°; C3-O4-C5-O6 0°; O4-C5-O7-C8 0° | 12.34 |
| 4 | C2-C3-O4-C5 -74°; C3-O4-C5-O6 175°; O4-C5-O7-C8 179° | 12.63 |
| 5 | C2-C3-O4-C5 83°; C3-O4-C5-O6 4°; O4-C5-O7-C8 2° | 13.54 |

CO[C@H](O)c1cc(C(F)(F)F)cc2c1CCCCC[C@H]2C:

| conformer | shape | ΔE (kJ/mol) |
| --- | --- | --- |
| 1 | C1-O2-C3-O4 -65°; O2-C3-O4-H26 -71°; O2-C3-C5-C6 12°; C6-C7-C8-F9 8° | 0.00 |
| 2 | C1-O2-C3-O4 -67°; O2-C3-O4-H26 77°; O2-C3-C5-C6 21°; C6-C7-C8-F9 -151° | 1.60 |
| 3 | C1-O2-C3-O4 -170°; O2-C3-O4-H26 53°; O2-C3-C5-C6 -122°; C6-C7-C8-F9 89° | 7.28 |
| 4 | C1-O2-C3-O4 -65°; O2-C3-O4-H26 -80°; O2-C3-C5-C6 -128°; C6-C7-C8-F9 -5° | 7.31 |

CC(=O)Nc1nc2ccc(CO)cc2[nH]1:

| conformer | shape | ΔE (kJ/mol) |
| --- | --- | --- |
| 1 | C1-C2-N4-C5 178°; C2-N4-C5-N6 -180°; C9-C10-C11-O12 141°; C10-C11-O12-H24 -55°; hydrogen bond N15-H···O3 2.04 Å | 0.00 |
| 2 | C1-C2-N4-C5 179°; C2-N4-C5-N6 180°; C9-C10-C11-O12 -175°; C10-C11-O12-H24 -178°; hydrogen bond N15-H···O3 2.05 Å | 3.74 |
| 3 | C1-C2-N4-C5 180°; C2-N4-C5-N6 180°; C9-C10-C11-O12 -60°; C10-C11-O12-H24 173°; hydrogen bond N15-H···O3 2.04 Å | 6.08 |
| 4 | C1-C2-N4-C5 0°; C2-N4-C5-N6 0°; C9-C10-C11-O12 -113°; C10-C11-O12-H24 53° | 30.51 |
| 5 | C1-C2-N4-C5 -1°; C2-N4-C5-N6 -1°; C9-C10-C11-O12 178°; C10-C11-O12-H24 179° | 33.07 |

CCC(=O)Nc1cccc(OCCNS(=O)(=O)c2cccnn2)n1:

| conformer | shape | ΔE (kJ/mol) |
| --- | --- | --- |
| 1 | C1-C2-C3-O4 -86°; C2-C3-N5-C6 -173°; C3-N5-C6-C7 -8°; C9-C10-O11-C12 -162°; C10-O11-C12-C13 -90°; hydrogen bond N5-H···O17 2.06 Å; hydrogen bond N14-H···N24 1.87 Å | 0.00 |
| 2 | C1-C2-C3-O4 -51°; C2-C3-N5-C6 180°; C3-N5-C6-C7 1°; C9-C10-O11-C12 -170°; C10-O11-C12-C13 -79°; hydrogen bond N5-H···N23 2.26 Å | 5.71 |
| 3 | C1-C2-C3-O4 -18°; C2-C3-N5-C6 176°; C3-N5-C6-C7 0°; C9-C10-O11-C12 177°; C10-O11-C12-C13 -177° | 11.76 |
| 4 | C1-C2-C3-O4 1°; C2-C3-N5-C6 -180°; C3-N5-C6-C7 -1°; C9-C10-O11-C12 -179°; C10-O11-C12-C13 82° | 17.35 |
| 5 | C1-C2-C3-O4 -18°; C2-C3-N5-C6 178°; C3-N5-C6-C7 -2°; C9-C10-O11-C12 178°; C10-O11-C12-C13 -178° | 18.74 |

CCN1CC[C@H]([N+](=O)[O-])C1:

| conformer | shape | ΔE (kJ/mol) |
| --- | --- | --- |
| 1 | C1-C2-N3-C4 -67°; C5-C6-N7-O8 143° | 0.00 |
| 2 | C1-C2-N3-C4 -175°; C5-C6-N7-O8 137° | 0.04 |
| 3 | C1-C2-N3-C4 175°; C5-C6-N7-O8 -65° | 4.98 |
| 4 | C1-C2-N3-C4 61°; C5-C6-N7-O8 138° | 7.06 |

CN(C)c1cccc(OCC#N)c1:

| conformer | shape | ΔE (kJ/mol) |
| --- | --- | --- |
| 1 | C1-N2-C4-C5 161°; C7-C8-O9-C10 171°; C8-O9-C10-C11 75° | 0.00 |
| 2 | C1-N2-C4-C5 -19°; C7-C8-O9-C10 6°; C8-O9-C10-C11 -75° | 0.38 |
| 3 | C1-N2-C4-C5 2°; C7-C8-O9-C10 -174°; C8-O9-C10-C11 -72° | 1.49 |
| 4 | C1-N2-C4-C5 -19°; C7-C8-O9-C10 0°; C8-O9-C10-C11 180° | 2.27 |
| 5 | C1-N2-C4-C5 163°; C7-C8-O9-C10 -179°; C8-O9-C10-C11 179° | 4.68 |